# Bonds broken and formed, computed (gas phase, 298.15 K, bond dissociation enthalpies in kJ/mol, from a machine-learned potential, ±2 kJ/mol)

Cc1nc(N)cs1 + water, O → methanol, CO + Nc1cscn1: ΔH 81 kJ/mol
  broken: C-C in Cc1nc(N)cs1 438, O-H in water, O 496
  formed: C-O in methanol, CO 384, C-H in Nc1cscn1 469

CCc1ccc(OC)cn1 + hydrogen bromide, Br → COc1ccc(CCBr)nc1 + hydrogen, [H][H]: ΔH 52 kJ/mol
  broken: C-H in CCc1ccc(OC)cn1 426, Br-H in hydrogen bromide, Br 365
  formed: C-Br in COc1ccc(CCBr)nc1 304, H-H in hydrogen, [H][H] 435

CC(C)C(NC(=O)c1ccccc1)C(F)(F)F + methane, C → ethane, CC + CCC(NC(=O)c1ccccc1)C(F)(F)F: ΔH 13 kJ/mol
  broken: C-C in CC(C)C(NC(=O)c1ccccc1)C(F)(F)F 370, C-H in methane, C 438
  formed: C-C in ethane, CC 377, C-H in CCC(NC(=O)c1ccccc1)C(F)(F)F 418